Calculated positions (bohr) and forces (hartree/bohr, ±0.00018), distorted molecules. Atoms in the order of the SMILES, hydrogens last

C#CCCC(=O)C[C@H](O)OC:

Energy above the relaxed shape: 0.2473 hartree

23
positions, forces
C -3.248 6.840 -3.319 -0.0725 0.1709 -0.1203
C -2.927 4.993 -2.221 0.0520 -0.1082 0.0345
C -1.935 2.724 -1.109 -0.0383 -0.0347 -0.0438
C -1.992 0.092 -2.859 -0.0863 0.1506 -0.0921
C -1.153 -1.957 -1.407 -0.0083 -0.1072 0.0122
O -2.820 -3.545 -0.551 0.0745 0.0553 -0.0187
C 2.030 -2.410 -1.419 -0.0730 0.0947 0.0006
C 2.527 -2.681 1.694 -0.0149 0.0443 -0.1433
O 1.565 -4.813 2.165 0.0674 -0.0948 0.0999
O 1.517 -0.606 2.723 -0.0432 0.0537 -0.0367
C 2.108 -0.273 5.210 0.1018 -0.0797 -0.0136
H -4.209 8.438 -4.668 0.0368 -0.0494 0.0491
H -3.420 2.488 0.147 -0.0062 -0.0238 0.0535
H -0.058 2.796 -0.636 0.0379 0.0123 0.0321
H -1.128 1.056 -4.735 0.0051 -0.0430 0.0429
H -4.203 0.291 -3.708 0.0536 -0.0273 0.0340
H 2.193 -3.741 -3.037 0.0127 -0.0036 0.0255
H 2.687 -0.332 -2.136 -0.0085 -0.0518 0.0161
H 4.424 -2.677 1.401 0.0681 -0.0034 0.0336
H 0.009 -5.199 1.678 -0.0930 -0.0049 -0.0345
H 4.210 -0.829 5.154 -0.0029 0.0321 0.0101
H 1.856 -2.091 5.941 -0.0407 -0.0165 0.0474
H 1.955 1.407 6.174 -0.0223 0.0346 0.0118

CCC[C@H](Br)Oc1ccccc1:

Energy above the relaxed shape: 0.3030 hartree

25
positions, forces
C -3.594 -4.115 5.038 -0.0964 0.0144 0.1193
C -2.168 -2.862 3.073 -0.1560 -0.0282 -0.1058
C 0.114 -2.146 4.053 0.1247 -0.0362 -0.0882
C 1.458 -0.858 1.680 0.1076 -0.1804 0.0228
Br 5.387 -0.295 2.539 -0.0048 0.0083 0.0079
O 0.312 0.903 0.830 -0.0600 0.1563 -0.1029
C 1.078 1.799 -1.858 -0.0938 0.0059 0.1389
C -0.292 3.688 -2.793 -0.1549 0.0774 0.1638
C -0.261 5.046 -4.796 -0.0019 0.0508 -0.1201
C 1.508 4.078 -6.479 0.0139 0.0018 0.0041
C 3.004 2.254 -5.465 0.0827 -0.0758 -0.1020
C 2.808 0.956 -3.247 0.0876 -0.0481 -0.0424
H -4.321 -2.743 6.913 0.0388 -0.0164 -0.0452
H -5.658 -4.565 5.020 0.0148 -0.0086 -0.0343
H -2.822 -5.616 6.195 0.0152 -0.0070 -0.0105
H -2.211 -4.369 1.294 0.0152 0.0377 0.0405
H -3.569 -1.228 2.224 0.0413 -0.0336 0.0226
H -0.020 -0.561 5.063 -0.0007 0.0443 0.0743
H 1.110 -4.094 4.412 -0.0034 0.0526 0.0150
H 2.110 -2.265 0.129 -0.0176 0.0103 0.0287
H -2.238 4.943 -1.237 0.0597 -0.0506 -0.0335
H -1.533 6.608 -5.610 0.0162 -0.0270 0.0316
H 1.665 4.717 -8.359 0.0071 0.0054 -0.0174
H 4.520 0.870 -6.716 -0.0417 0.0578 0.0204
H 4.101 -0.547 -2.990 0.0062 -0.0110 0.0123